Calculated enthalpies of homolysis of CCNS(=O)(=O)c1cccc(C2CC2)c1 (gas phase, 298.15 K, machine-learned potential, ±0.03 eV):

bond	radicals formed	enthalpy of homolysis (eV)
C-H	CCNS(=O)(=O)c1[c]ccc(C2CC2)c1 + [H]	4.973
C-C	CCNS(=O)(=O)c1c[c]ccc1 + [CH]1CC1	4.931
C-H	CCNS(=O)(=O)c1[c]c(C2CC2)ccc1 + [H]	4.928
C-H	CCNS(=O)(=O)c1c[c]cc(C2CC2)c1 + [H]	4.898
C-H	CCNS(=O)(=O)c1cc[c]c(C2CC2)c1 + [H]	4.888
C-H	CCNS(=O)(=O)c1cccc(C2[CH]C2)c1 + [H]	4.700
N-H	CC[N]S(=O)(=O)c1cccc(C2CC2)c1 + [H]	4.453
C-H	[CH2]CNS(=O)(=O)c1cccc(C2CC2)c1 + [H]	4.430
C-H	CCNS(=O)(=O)c1cccc([C]2CC2)c1 + [H]	4.286
C-H	C[CH]NS(=O)(=O)c1cccc(C2CC2)c1 + [H]	4.093
C-N	[CH2]C + [NH]S(=O)(=O)c1cccc(C2CC2)c1	3.890
C-C	[CH3] + [CH2]NS(=O)(=O)c1cccc(C2CC2)c1	3.729
C-S	CCN[S](=O)=O + [c]1cccc(C2CC2)c1	3.700
N-S	CC[NH] + O=[S](=O)c1cccc(C2CC2)c1	3.231